Calculated electron affinities of radicals (isolated molecules, 298.15 K, machine-learned potential, ±0.02 eV)

radical	anion	electron affinity (eV)
[NH]Nc1cn[nH]c1	[NH-]Nc1cn[nH]c1	0.359
N[N]c1cn[nH]c1	N[N-]c1cn[nH]c1	0.727
[NH]C1CCCC1Cl	[NH-]C1CCCC1Cl	1.219
C=CC(Br)CC(C=C)C[NH]	C=CC(Br)CC(C=C)C[NH-]	1.287
[NH]CNc1ccccc1	[NH-]CNc1ccccc1	1.400
NC[N]c1ccccc1	NC[N-]c1ccccc1	1.764
CC(=O)OCC=CC(=O)[CH]S	CC(=O)OCC=CC(=O)[CH-]S	2.138
[CH2]C(=O)Nc1ccc2cccc(SC)c2c1	[CH2-]C(=O)Nc1ccc2cccc(SC)c2c1	2.138
NC1CCCC1CC[O]	NC1CCCC1CC[O-]	2.178
Cc1ncc(C(=O)OC(C=N[O])CS)cc1CCO	Cc1ncc(C(=O)OC(C=N[O-])CS)cc1CCO	2.255
[CH2]C(=O)OCC=CC(=O)CS	[CH2-]C(=O)OCC=CC(=O)CS	2.269
NNC1=C[N]N=C1	NNc1cn[n-]c1	2.391
Cc1ncc(C(=O)OC(C=NO)CS)cc1CC[O]	Cc1ncc(C(=O)OC(C=NO)CS)cc1CC[O-]	2.488
CC(=O)OCC=CC(=O)C[S]	CC(=O)OCC=CC(=O)C[S-]	2.670
CSc1cccc2ccc([N]C(C)=O)cc12	CSc1cccc2ccc([N-]C(C)=O)cc12	2.839
Cc1ncc(C(=O)OC(C=NO)C[S])cc1CCO	Cc1ncc(C(=O)OC(C=NO)C[S-])cc1CCO	2.990
COC[N]C(=O)c1cccc(OC)c1	COC[N-]C(=O)c1cccc(OC)c1	3.119
C=COC(C)C=CC([NH])=O	C=COC(C)C=CC([NH-])=O	3.190